Bonds broken and formed (calculated, gas phase, 298.15 K, bond dissociation enthalpies in kJ/mol, ±1.9 kJ/mol)

NCCC=CCCl + Br (hydrogen bromide) → ClCBr + C=CCCN; broken C-C in NCCC=CCCl 418, Br-H in Br (hydrogen bromide) 365; formed C-Br in ClCBr 270, C-H in C=CCCN 465; ΔH 783 - 735 = 48 kJ/mol

NCCC=CCF + O (water) → NC(O)CC=CCF + [H][H] (hydrogen); broken C-H in NCCC=CCF 383, O-H in O (water) 496; formed C-O in NC(O)CC=CCF 391, H-H in [H][H] (hydrogen) 435; ΔH 879 - 826 = 53 kJ/mol